**Calculated geometry (isolated molecules, Å, at the energy minimum)**

**CS(=O)(=O)[C@@H]1C[C@@H]2SCNC[C@@H]2[C@@H]1/N=N/c1ccccc1, C14H19N3O2S2**

Rotational constants (GHz): 0.426, 0.165, 0.138

40
C14H19N3O2S2
C 2.4866 1.7612 -0.0486
S 1.0285 2.3008 -0.8862
O 1.4282 3.3158 -1.8201
O 0.0249 2.6062 0.0929
C 0.4922 0.9265 -1.9087
C -0.7373 1.4047 -2.7121
C -1.6338 0.1673 -2.7797
S -3.3448 0.4670 -3.2707
C -3.9495 1.1386 -1.6787
N -3.6608 0.3222 -0.5335
C -2.2305 0.1963 -0.2829
C -1.4570 -0.5011 -1.4097
C 0.0704 -0.4122 -1.2367
N 0.4656 -0.5121 0.1600
N 1.0297 -1.5938 0.4188
C 1.4170 -1.7277 1.7879
C 1.1043 -0.7937 2.7787
C 1.5443 -1.0143 4.0748
C 2.2869 -2.1540 4.3845
C 2.5880 -3.0816 3.3944
C 2.1499 -2.8694 2.0921
H 2.2281 1.0283 0.7078
H 3.1899 1.3650 -0.7765
H 2.8920 2.6627 0.4065
H 1.3458 0.7547 -2.5643
H -0.4680 1.7846 -3.6926
H -1.2456 2.2068 -2.1758
H -1.2485 -0.5112 -3.5444
H -3.5189 2.1266 -1.5194
H -5.0235 1.2470 -1.8110
H -4.0827 -0.5916 -0.6485
H -2.0909 -0.3609 0.6426
H -1.8316 1.1952 -0.1032
H -1.7647 -1.5477 -1.4520
H 0.5351 -1.2315 -1.7914
H 0.5225 0.0805 2.5232
H 1.3074 -0.2989 4.8495
H 2.6246 -2.3169 5.3979
H 3.1595 -3.9664 3.6346
H 2.3666 -3.5726 1.3006

**CS(=O)(=O)[C@@H]1C[C@@H]2SCNC[C@H]2[C@@H]1/N=N/c1ccccc1, C14H19N3O2S2**

Rotational constants (GHz): 0.372, 0.178, 0.129

40
C14H19N3O2S2
C 0.3216 2.3650 -1.7445
S -1.3373 1.8013 -1.9753
O -1.3101 0.6999 -2.8945
O -2.1492 2.9483 -2.2667
C -1.9122 1.1983 -0.3900
C -2.0115 2.3284 0.6607
C -1.5854 1.6454 1.9535
S -1.0249 2.7540 3.2568
C -0.4566 1.3908 4.3555
N 0.4831 0.4666 3.7831
C -0.0164 -0.2380 2.6059
C -0.4798 0.7001 1.5032
C -1.1100 0.0430 0.2750
N -0.0787 -0.5222 -0.5843
N -0.0768 -1.7674 -0.5714
C 0.9132 -2.3349 -1.4277
C 1.2926 -1.7236 -2.6218
C 2.2473 -2.3410 -3.4181
C 2.8213 -3.5471 -3.0221
C 2.4205 -4.1570 -1.8378
C 1.4476 -3.5599 -1.0455
H 0.9429 1.5189 -1.4686
H 0.3464 3.1548 -0.9993
H 0.6094 2.7650 -2.7148
H -2.9024 0.8412 -0.6781
H -3.0069 2.7611 0.6996
H -1.3154 3.1361 0.4304
H -2.4169 1.0512 2.3488
H -0.0192 1.8770 5.2236
H -1.3419 0.8393 4.6733
H 1.3471 0.9446 3.5619
H -0.8558 -0.8656 2.9202
H 0.7662 -0.9056 2.2466
H 0.3685 1.3093 1.1688
H -1.7988 -0.7486 0.5820
H 0.8101 -0.8037 -2.9212
H 2.5396 -1.8855 -4.3536
H 3.5685 -4.0184 -3.6448
H 2.8560 -5.0994 -1.5385
H 1.1041 -4.0214 -0.1303

**CS(=O)(=O)[C@@H]1C[C@H]2SCNC[C@@H]2[C@@H]1/N=N/c1ccccc1, C14H19N3O2S2**

Rotational constants (GHz): 0.329, 0.198, 0.143

40
C14H19N3O2S2
C -1.0160 1.8188 -2.9175
S 0.3644 2.3072 -1.9320
O 0.6613 3.6807 -2.2206
O 1.3922 1.3169 -2.0784
C -0.2694 2.2689 -0.2636
C 0.8535 2.6137 0.7493
C 0.6838 1.5702 1.8571
S 1.0439 2.1570 3.5225
C 0.5183 0.5861 4.3208
N -0.8178 0.1425 4.0220
C -1.0571 -0.1109 2.6028
C -0.7644 1.1045 1.7351
C -0.9314 0.9560 0.2182
N -0.1733 -0.2121 -0.2235
N -0.8476 -0.9678 -0.9495
C -0.1169 -2.0920 -1.4378
C 1.2671 -2.0680 -1.6072
C 1.8996 -3.1933 -2.1163
C 1.1617 -4.3291 -2.4453
C -0.2199 -4.3371 -2.2846
C -0.8656 -3.2083 -1.7949
H -0.6641 1.8527 -3.9461
H -1.8241 2.5311 -2.7731
H -1.3156 0.8082 -2.6492
H -1.0350 3.0455 -0.2552
H 0.7121 3.6249 1.1265
H 1.8408 2.5590 0.2953
H 1.3362 0.7191 1.6519
H 1.2212 -0.1877 4.0114
H 0.6248 0.7473 5.3904
H -1.4862 0.8191 4.3689
H -2.0905 -0.4376 2.4838
H -0.4157 -0.9404 2.2956
H -1.4123 1.9295 2.0524
H -1.9707 0.8708 -0.1074
H 1.8117 -1.1660 -1.3698
H 2.9698 -3.1837 -2.2661
H 1.6631 -5.2010 -2.8408
H -0.7925 -5.2141 -2.5501
H -1.9395 -3.1807 -1.6748

**C=C[C@@H](O/C=C\N(C)C)c1ccc(C)cc1, C14H19NO**

Rotational constants (GHz): 0.815, 0.270, 0.216

35
C14H19NO
C 1.0324 -3.1901 1.7518
C 1.2415 -2.2145 0.8703
C 0.2846 -1.0784 0.6477
O 0.9228 0.1788 0.8623
C 1.2588 0.4082 2.1744
C 1.2394 1.6156 2.7574
N 0.8844 2.8635 2.2555
C -0.0137 2.9055 1.1151
C 0.5003 3.8110 3.2853
C -0.2403 -1.0927 -0.7662
C -1.2728 -1.9666 -1.1011
C -1.7524 -2.0291 -2.4019
C -1.2121 -1.2225 -3.4046
C -1.7179 -1.3113 -4.8167
C -0.1817 -0.3510 -3.0611
C 0.3046 -0.2843 -1.7582
H 1.7290 -4.0075 1.8674
H 0.1485 -3.1957 2.3769
H 2.1277 -2.2063 0.2455
H -0.5547 -1.1767 1.3454
H 1.6358 -0.4413 2.7281
H 1.6220 1.6402 3.7687
H -0.1368 3.9444 0.8143
H 0.3960 2.3401 0.2871
H -1.0022 2.4931 1.3578
H 1.2291 3.7931 4.0925
H 0.4826 4.8135 2.8621
H -0.4913 3.5937 3.7048
H -1.7042 -2.6012 -0.3370
H -2.5613 -2.7075 -2.6418
H -1.5026 -0.3988 -5.3693
H -1.2470 -2.1405 -5.3463
H -2.7939 -1.4774 -4.8371
H 0.2463 0.2899 -3.8215
H 1.0995 0.4028 -1.5076

**COC(=O)N1CCO[C@@H](O)C1, C6H11NO4**

Rotational constants (GHz): 1.986, 0.865, 0.725

22
C6H11NO4
C 0.9561 2.9191 1.2447
O 0.6357 1.9671 0.2300
C 1.0684 0.7215 0.5006
O 1.7137 0.4354 1.4858
N 0.7393 -0.1556 -0.4915
C 0.9774 -1.5697 -0.2531
C -0.3057 -2.2217 0.2159
O -1.3578 -2.0012 -0.7275
C -1.5994 -0.6382 -0.9774
O -2.0713 0.0243 0.1671
C -0.3411 0.0872 -1.4277
H 2.0329 3.0054 1.3619
H 0.5161 2.6239 2.1934
H 0.5320 3.8567 0.9032
H 1.3037 -2.0223 -1.1913
H 1.7605 -1.6711 0.4921
H -0.1992 -3.3010 0.2900
H -0.5873 -1.8187 1.1903
H -2.3462 -0.6316 -1.7732
H -2.8435 -0.4536 0.4796
H -0.5322 1.1503 -1.5094
H -0.0518 -0.3059 -2.4036

**O=C(COC(F)(F)F)C[C@@H](O)c1cccs1, C9H9F3O3S**

Rotational constants (GHz): 0.991, 0.243, 0.223

25
C9H9F3O3S
O -0.1638 -0.5564 1.8261
C 0.6191 -0.1652 0.9866
C 1.3827 1.1180 1.2669
O 2.5832 1.2516 0.5013
C 3.6686 0.6948 1.0599
F 4.0164 1.2906 2.2021
F 4.6701 0.7957 0.2108
F 3.4804 -0.6010 1.3479
C 0.8094 -0.8605 -0.3386
C -0.4895 -1.4970 -0.8418
O -0.9232 -2.5392 0.0001
C -1.5758 -0.4670 -1.0370
C -2.9014 -0.5925 -0.7382
C -3.6562 0.5699 -1.0663
C -2.8892 1.5573 -1.6095
S -1.2458 1.0800 -1.7252
H 0.7470 1.9461 0.9571
H 1.5785 1.1989 2.3338
H 1.2140 -0.1612 -1.0706
H 1.5554 -1.6460 -0.2000
H -0.2735 -1.9682 -1.8018
H -0.9845 -2.1598 0.8859
H -3.3108 -1.4884 -0.2990
H -4.7180 0.6666 -0.9029
H -3.1933 2.5331 -1.9477